Reaction enthalpies from bond strengths (calculated, isolated molecules, 298.15 K, bond dissociation enthalpies in kcal/mol, from a machine-learned potential, ±0.5 kcal/mol)

N#CCC=C=CC1CCC1 + BrBr (bromine) -> BrC=C=CC1CCC1 + N#CCBr: ΔH 1.5 kcal/mol
  broken: C-C in N#CCC=C=CC1CCC1 70.9, Br-Br in BrBr (bromine) 46.0
  formed: C-Br in BrC=C=CC1CCC1 57.4, C-Br in N#CCBr 58.0

NCC=C=CC(F)(F)F + [H][H] (hydrogen) -> CN (methylamine) + C=C=CC(F)(F)F: ΔH -5.1 kcal/mol
  broken: C-C in NCC=C=CC(F)(F)F 74.1, H-H in [H][H] (hydrogen) 104.1
  formed: C-H in CN (methylamine) 92.7, C-H in C=C=CC(F)(F)F 90.6